## Bond strengths, computed (gas phase, 298.15 K, ±2 kJ/mol)

### COc1cc(C#N)on1

{"bond": "C-O", "radicals_formed": "[CH3] + N#Cc1cc([O])no1", "bond_dissociation_enthalpy_kj_per_mol": 310}
{"bond": "C-H", "radicals_formed": "[CH2]Oc1cc(C#N)on1 + [H]", "bond_dissociation_enthalpy_kj_per_mol": 420}
{"bond": "C-O", "radicals_formed": "C[O] + N#Cc1c[c]no1", "bond_dissociation_enthalpy_kj_per_mol": 458}
{"bond": "C-H", "radicals_formed": "COc1[c]c(C#N)on1 + [H]", "bond_dissociation_enthalpy_kj_per_mol": 516}
{"bond": "C-C", "radicals_formed": "COc1c[c]on1 + [C]#N", "bond_dissociation_enthalpy_kj_per_mol": 560}

### COc1cc(C=O)no1

{"bond": "C-O", "radicals_formed": "[CH3] + [O]c1cc(C=O)no1", "bond_dissociation_enthalpy_kj_per_mol": 243}
{"bond": "C-H", "radicals_formed": "COc1cc([C]=O)no1 + [H]", "bond_dissociation_enthalpy_kj_per_mol": 389}
{"bond": "C-H", "radicals_formed": "[CH2]Oc1cc(C=O)no1 + [H]", "bond_dissociation_enthalpy_kj_per_mol": 420}
{"bond": "C-C", "radicals_formed": "COc1c[c]no1 + [CH]=O", "bond_dissociation_enthalpy_kj_per_mol": 421}
{"bond": "C-O", "radicals_formed": "C[O] + O=Cc1c[c]on1", "bond_dissociation_enthalpy_kj_per_mol": 462}
{"bond": "C-H", "radicals_formed": "COc1[c]c(C=O)no1 + [H]", "bond_dissociation_enthalpy_kj_per_mol": 516}

### COc1cc(CN)no1

{"bond": "C-O", "radicals_formed": "[CH3] + NCc1cc([O])on1", "bond_dissociation_enthalpy_kj_per_mol": 232}
{"bond": "C-N", "radicals_formed": "[CH2]c1cc(OC)on1 + [NH2]", "bond_dissociation_enthalpy_kj_per_mol": 320}
{"bond": "C-H", "radicals_formed": "COc1cc([CH]N)no1 + [H]", "bond_dissociation_enthalpy_kj_per_mol": 350}
{"bond": "C-H", "radicals_formed": "[CH2]Oc1cc(CN)no1 + [H]", "bond_dissociation_enthalpy_kj_per_mol": 417}
{"bond": "N-H", "radicals_formed": "COc1cc(C[NH])no1 + [H]", "bond_dissociation_enthalpy_kj_per_mol": 421}
{"bond": "C-C", "radicals_formed": "COc1c[c]no1 + [CH2]N", "bond_dissociation_enthalpy_kj_per_mol": 422}
{"bond": "C-O", "radicals_formed": "C[O] + NCc1c[c]on1", "bond_dissociation_enthalpy_kj_per_mol": 456}
{"bond": "C-H", "radicals_formed": "COc1[c]c(CN)no1 + [H]", "bond_dissociation_enthalpy_kj_per_mol": 509}

### COc1cc(Cl)no1

{"bond": "C-O", "radicals_formed": "[CH3] + [O]c1cc(Cl)no1", "bond_dissociation_enthalpy_kj_per_mol": 238}
{"bond": "C-Cl", "radicals_formed": "COc1c[c]no1 + [Cl]", "bond_dissociation_enthalpy_kj_per_mol": 408}
{"bond": "C-H", "radicals_formed": "[CH2]Oc1cc(Cl)no1 + [H]", "bond_dissociation_enthalpy_kj_per_mol": 418}
{"bond": "C-O", "radicals_formed": "C[O] + Clc1c[c]on1", "bond_dissociation_enthalpy_kj_per_mol": 460}
{"bond": "C-H", "radicals_formed": "COc1[c]c(Cl)no1 + [H]", "bond_dissociation_enthalpy_kj_per_mol": 515}